# Heats of reaction (computed, isolated molecules, 298.15 K, machine-learned potential, ±0.9 kcal/mol)

| reaction | type | ΔH (kcal/mol) |
| --- | --- | --- |
| CC(N)C(=O)OCN(C)C + ClCl → CN(C)COC(=O)C(C)(N)Cl + Cl | chlorination of a saturated carbon | -33.3 |
| CC(N)C(=O)OCN(C)C + C → CC(C)N + CN(C)COC=O | exchange of groups with methane | 8.8 |
| CC(N)C(=O)OCN(C)C + ClCl → CN(C)COC(=O)C(N)CCl + Cl | chlorination of a saturated carbon | -27.6 |
| CC(N)C(=O)OCN(C)C + O → CC(N)C(=O)O + CN(C)CO | hydrolysis of the C(=O)-O bond | 4.3 |
| CC(N)C(=O)OCN(C)C + C → CC + CN(C)COC(=O)CN | exchange of groups with methane | 5.1 |
| CC(C)(C)c1ccc2nc(C3CC3)[nH]c2c1 + O[N+](=O)[O-] → CC(C)(C)c1cc([N+](=O)[O-])c2nc(C3CC3)[nH]c2c1 + O | nitration of the aromatic ring with nitric acid | -27.6 |
| CC(C)(C)c1ccc2nc(C3CC3)[nH]c2c1 + ClCl → CC(C)(C)c1ccc2nc(C3CC3)[nH]c2c1Cl + Cl | chlorination of the aromatic ring | -27.0 |
| CC(C)(C)c1ccc2nc(C3CC3)[nH]c2c1 + C → CC + CC(C)c1ccc2nc(C3CC3)[nH]c2c1 | exchange of groups with methane | 3.8 |
| CC(C)(C)c1ccc2nc(C3CC3)[nH]c2c1 + ClCl → CC(C)(CCl)c1ccc2nc(C3CC3)[nH]c2c1 + Cl | chlorination of a saturated carbon | -28.7 |
| CC(C)(C)c1ccc2nc(C3CC3)[nH]c2c1 + ClCl → CC(C)(C)c1ccc2nc(C3CC3Cl)[nH]c2c1 + Cl | chlorination of a saturated carbon | -28.2 |
| CC(C)(C)c1ccc2nc(C3CC3)[nH]c2c1 + [H][H] → CC(C)c1nc2ccc(C(C)(C)C)cc2[nH]1 | opening of the three-membered ring with hydrogen | -36.0 |
| CC(C)(C)c1ccc2nc(C3CC3)[nH]c2c1 + O[N+](=O)[O-] → CC(C)(C)c1cc2[nH]c(C3CC3)nc2cc1[N+](=O)[O-] + O | nitration of the aromatic ring with nitric acid | -24.0 |
| CC(C)(C)c1ccc2nc(C3CC3)[nH]c2c1 + ClCl → CC(C)(C)c1cc2[nH]c(C3CC3)nc2cc1Cl + Cl | chlorination of the aromatic ring | -23.8 |
| COC(=O)CC(O)C(N)=O + O → COC(=O)CC(O)C(=O)O + N | hydrolysis of the C(=O)-N bond | 4.0 |
| COC(=O)CC(O)C(N)=O → COC(=O)C=CC(N)=O + O | loss of water | 14.0 |
| COC(=O)CC(O)C(N)=O → COC(=O)CC(=O)C(N)=O + [H][H] | loss of hydrogen from the alcohol | 21.3 |
| COC(=O)CC(O)C(N)=O + ClCl → NC(=O)C(O)CC(=O)OCCl + Cl | chlorination of a saturated carbon | -27.6 |
| COC(=O)CC(O)C(N)=O + O → CO + NC(=O)C(O)CC(=O)O | hydrolysis of the C(=O)-O bond | 5.2 |
| COC(=O)CC(O)C(N)=O + ClCl → COC(=O)C(Cl)C(O)C(N)=O + Cl | chlorination of a saturated carbon | -24.1 |
| COC(=O)CC(O)C(N)=O + C → CCC(=O)OC + NC(=O)CO | exchange of groups with methane | 8.7 |
| COC(=O)CC(O)C(N)=O + C → CCC(O)C(N)=O + COC=O | exchange of groups with methane | 12.0 |
| CCc1ccnc(Cc2ccccc2)c1 + ClCl → CCc1ccnc(Cc2cccc(Cl)c2)c1 + Cl | chlorination of the aromatic ring | -29.5 |
| CCc1ccnc(Cc2ccccc2)c1 + O[N+](=O)[O-] → CCc1ccnc(Cc2ccccc2)c1[N+](=O)[O-] + O | nitration of the aromatic ring with nitric acid | -26.6 |
| CCc1ccnc(Cc2ccccc2)c1 + ClCl → CCc1ccnc(Cc2ccccc2Cl)c1 + Cl | chlorination of the aromatic ring | -30.1 |
| CCc1ccnc(Cc2ccccc2)c1 + ClCl → ClCCc1ccnc(Cc2ccccc2)c1 + Cl | chlorination of a saturated carbon | -28.2 |
| CCc1ccnc(Cc2ccccc2)c1 + ClCl → CCc1ccnc(C(Cl)c2ccccc2)c1 + Cl | chlorination of a saturated carbon | -27.8 |
| CCc1ccnc(Cc2ccccc2)c1 + O[N+](=O)[O-] → CCc1cc(Cc2ccccc2)nc([N+](=O)[O-])c1 + O | nitration of the aromatic ring with nitric acid | -29.6 |
| CCc1ccnc(Cc2ccccc2)c1 + C → CC + Cc1ccnc(Cc2ccccc2)c1 | exchange of groups with methane | 2.8 |
| Cc1ccc(Oc2nnon2)c2ccc(Cl)c(N(C)C)c12 + ClCl → Cc1c(Cl)cc(Oc2nnon2)c2ccc(Cl)c(N(C)C)c12 + Cl | chlorination of the aromatic ring | -26.7 |
| Cc1ccc(Oc2nnon2)c2ccc(Cl)c(N(C)C)c12 + ClCl → Cc1ccc(Oc2nnon2)c2ccc(Cl)c(N(C)CCl)c12 + Cl | chlorination of a saturated carbon | -31.5 |
| Cc1ccc(Oc2nnon2)c2ccc(Cl)c(N(C)C)c12 + ClCl → Cc1ccc(Oc2nnon2)c2c(Cl)cc(Cl)c(N(C)C)c12 + Cl | chlorination of the aromatic ring | -22.6 |
| Cc1ccc(Oc2nnon2)c2ccc(Cl)c(N(C)C)c12 + O[N+](=O)[O-] → Cc1c([N+](=O)[O-])cc(Oc2nnon2)c2ccc(Cl)c(N(C)C)c12 + O | nitration of the aromatic ring with nitric acid | -24.4 |
| Cc1ccc(Oc2nnon2)c2ccc(Cl)c(N(C)C)c12 + O[N+](=O)[O-] → Cc1ccc(Oc2nnon2)c2c([N+](=O)[O-])cc(Cl)c(N(C)C)c12 + O | nitration of the aromatic ring with nitric acid | -21.1 |
| Cc1ccc(Oc2nnon2)c2ccc(Cl)c(N(C)C)c12 + ClCl → CN(C)c1c(Cl)ccc2c(Oc3nnon3)ccc(CCl)c12 + Cl | chlorination of a saturated carbon | -27.2 |
| Oc1cccc(OCCc2ccccc2)c1 + ClCl → Oc1cccc(OC(Cl)Cc2ccccc2)c1 + Cl | chlorination of a saturated carbon | -32.4 |
| Oc1cccc(OCCc2ccccc2)c1 + O[N+](=O)[O-] → O=[N+]([O-])c1ccc(CCOc2cccc(O)c2)cc1 + O | nitration of the aromatic ring with nitric acid | -30.8 |
| Oc1cccc(OCCc2ccccc2)c1 + ClCl → Oc1cccc(OCCc2ccccc2)c1Cl + Cl | chlorination of the aromatic ring | -29.3 |
| Oc1cccc(OCCc2ccccc2)c1 + ClCl → Oc1cccc(OCC(Cl)c2ccccc2)c1 + Cl | chlorination of a saturated carbon | -28.5 |
| Oc1cccc(OCCc2ccccc2)c1 + C → CCc1ccccc1 + COc1cccc(O)c1 | exchange of groups with methane | 5.9 |
| Oc1cccc(OCCc2ccccc2)c1 + ClCl → Oc1cc(Cl)cc(OCCc2ccccc2)c1 + Cl | chlorination of the aromatic ring | -29.3 |
| Oc1cccc(OCCc2ccccc2)c1 + O[N+](=O)[O-] → O=[N+]([O-])c1ccc(OCCc2ccccc2)cc1O + O | nitration of the aromatic ring with nitric acid | -35.9 |
| Oc1cccc(OCCc2ccccc2)c1 + C → CCOc1cccc(O)c1 + Cc1ccccc1 | exchange of groups with methane | 2.7 |
| C#Cc1cccc(C(=O)NCC)c1 + C → C#C + CCNC(=O)c1cccc(C)c1 | exchange of groups with methane | 7.8 |
| C#Cc1cccc(C(=O)NCC)c1 + [H][H] → C=Cc1cccc(C(=O)NCC)c1 | hydrogenation of the C#C bond to C=C | -41.0 |
| C#Cc1cccc(C(=O)NCC)c1 + C → C#Cc1cccc(C)c1 + CCNC=O | exchange of groups with methane | 8.2 |
| C#Cc1cccc(C(=O)NCC)c1 + ClCl → C#Cc1cc(C(=O)NCC)ccc1Cl + Cl | chlorination of the aromatic ring | -28.2 |
| C#Cc1cccc(C(=O)NCC)c1 + ClCl → C#Cc1cccc(C(=O)NC(C)Cl)c1 + Cl | chlorination of a saturated carbon | -31.4 |
| C#Cc1cccc(C(=O)NCC)c1 + O → C#Cc1cccc(C(=O)O)c1 + CCN | hydrolysis of the C(=O)-N bond | 6.1 |
| C#Cc1cccc(C(=O)NCC)c1 + O[N+](=O)[O-] → C#Cc1cc(C(=O)NCC)ccc1[N+](=O)[O-] + O | nitration of the aromatic ring with nitric acid | -24.7 |
| C#Cc1cccc(C(=O)NCC)c1 + O[N+](=O)[O-] → C#Cc1ccc([N+](=O)[O-])c(C(=O)NCC)c1 + O | nitration of the aromatic ring with nitric acid | -24.8 |
| COC(=O)CC=Cc1cccc(NC(C)=O)c1 + Cl → COC(=O)CC(Cl)Cc1cccc(NC(C)=O)c1 | addition of hydrogen chloride to the C=C bond | -13.6 |
| COC(=O)CC=Cc1cccc(NC(C)=O)c1 + O[N+](=O)[O-] → COC(=O)CC=Cc1ccc([N+](=O)[O-])c(NC(C)=O)c1 + O | nitration of the aromatic ring with nitric acid | -31.2 |
| COC(=O)CC=Cc1cccc(NC(C)=O)c1 + O → CC(=O)O + COC(=O)CC=Cc1cccc(N)c1 | hydrolysis of the C(=O)-N bond | 1.5 |
| COC(=O)CC=Cc1cccc(NC(C)=O)c1 + O[N+](=O)[O-] → COC(=O)CC=Cc1cccc(NC(C)=O)c1[N+](=O)[O-] + O | nitration of the aromatic ring with nitric acid | -27.0 |
| COC(=O)CC=Cc1cccc(NC(C)=O)c1 + C → CCC=Cc1cccc(NC(C)=O)c1 + COC=O | exchange of groups with methane | 8.8 |
| COC(=O)CC=Cc1cccc(NC(C)=O)c1 + O → COC(=O)CCC(O)c1cccc(NC(C)=O)c1 | addition of water to the C=C bond | -9.9 |
| COC(=O)CC=Cc1cccc(NC(C)=O)c1 + BrBr → COC(=O)CC(Br)C(Br)c1cccc(NC(C)=O)c1 | addition of bromine to the C=C bond | -26.0 |
| COC(=O)CC=Cc1cccc(NC(C)=O)c1 + Br → COC(=O)CC(Br)Cc1cccc(NC(C)=O)c1 | addition of hydrogen bromide to the C=C bond | -17.4 |
| C=CC(OC(C)=N)c1ccncc1 + ClCl → C=CC(OC(=N)CCl)c1ccncc1 + Cl | chlorination of a saturated carbon | -25.8 |
| C=CC(OC(C)=N)c1ccncc1 + [H][H] → CCC(OC(C)=N)c1ccncc1 | hydrogenation of the C=C bond | -32.3 |
| C=CC(OC(C)=N)c1ccncc1 + C → C=CCOC(C)=N + Cc1ccncc1 | exchange of groups with methane | 4.2 |
| C=CC(OC(C)=N)c1ccncc1 + ClCl → C=CC(OC(C)=N)c1ccnc(Cl)c1 + Cl | chlorination of the aromatic ring | -31.0 |
| C=CC(OC(C)=N)c1ccncc1 + [H][H] → C=CC(OC(C)N)c1ccncc1 | hydrogenation of the C=N bond | -13.2 |
| C=CC(OC(C)=N)c1ccncc1 + Cl → CC(=N)OC(CCCl)c1ccncc1 | addition of hydrogen chloride to the C=C bond | -16.9 |
| C=CC(OC(C)=N)c1ccncc1 + C → C=CC + CC(=N)OCc1ccncc1 | exchange of groups with methane | 4.5 |
| C=CC(OC(C)=N)c1ccncc1 + ClCl → C=CC(OC(C)=N)c1ccncc1Cl + Cl | chlorination of the aromatic ring | -28.7 |
| CSC1CCCOC1C=O + CO → COC(O)C1OCCCC1SC | addition of methanol to the carbonyl group | -12.0 |
| CSC1CCCOC1C=O + C → C=O + CSC1CCCOC1C | exchange of groups with methane | 7.4 |
| CSC1CCCOC1C=O + ClCl → CSC1CC(Cl)COC1C=O + Cl | chlorination of a saturated carbon | -30.6 |
| CSC1CCCOC1C=O + C#N → CSC1CCCOC1C(O)C#N | addition of hydrogen cyanide to the carbonyl group | -14.2 |
| CSC1CCCOC1C=O + [H][H] → CSC1CCCOC1CO | hydrogenation of the C=O bond | -21.6 |
| CSC1CCCOC1C=O + O → CSC1CCCOC1C(O)O | hydration of the carbonyl group | -9.4 |
| CSC1CCCOC1C=O + OO → CSC1CCCOC1C(=O)O + O | oxidation of the C(=O)-H group with hydrogen peroxide | -88.6 |
| CSC1CCCOC1C=O + ClCl → O=CC1OCCCC1SCCl + Cl | chlorination of a saturated carbon | -28.2 |
| C=CC(CCc1ccccc1)CCC1CC1 + ClCl → C=CC(CCc1cccc(Cl)c1)CCC1CC1 + Cl | chlorination of the aromatic ring | -30.0 |
| C=CC(CCc1ccccc1)CCC1CC1 + BrBr → BrCC(Br)C(CCc1ccccc1)CCC1CC1 | addition of bromine to the C=C bond | -27.3 |
| C=CC(CCc1ccccc1)CCC1CC1 + ClCl → C=CC(CCC1CC1)C(Cl)Cc1ccccc1 + Cl | chlorination of a saturated carbon | -29.8 |
| C=CC(CCc1ccccc1)CCC1CC1 + Br → BrCCC(CCc1ccccc1)CCC1CC1 | addition of hydrogen bromide to the C=C bond | -14.8 |
| C=CC(CCc1ccccc1)CCC1CC1 + ClCl → C=CC(CCc1ccccc1Cl)CCC1CC1 + Cl | chlorination of the aromatic ring | -29.5 |
| C=CC(CCc1ccccc1)CCC1CC1 + [H][H] → C=CC(CCc1ccccc1)CCC(C)C | opening of the three-membered ring with hydrogen | -36.7 |
| C=CC(CCc1ccccc1)CCC1CC1 + Cl → ClCCC(CCc1ccccc1)CCC1CC1 | addition of hydrogen chloride to the C=C bond | -11.7 |
| C=CC(CCc1ccccc1)CCC1CC1 + ClCl → C=CC(CCc1ccccc1)CCC1CC1Cl + Cl | chlorination of a saturated carbon | -27.3 |